## Computed bond dissociation enthalpies (gas phase, 298.15 K, ±0.5 kcal/mol)

### OCC1C2CCCC12

| bond | radicals formed | bond dissociation enthalpy (kcal/mol) |
| --- | --- | --- |
| C-O | hydroxyl radical ([OH]) + [CH2]C1C2CCCC12 | 91.5 |
| C-C | [CH2]O + [CH]1C2CCCC12 | 94.6 |
| C-H | O[CH]C1C2CCCC12 + hydrogen atom ([H]) | 95.3 |
| C-H | OCC1C2[CH]CCC21 + hydrogen atom ([H]) | 96.6 |
| C-H | OCC1C2C[CH]CC12 + hydrogen atom ([H]) | 97.5 |
| O-H | [O]CC1C2CCCC12 + hydrogen atom ([H]) | 105.0 |
| C-H | OC[C]1C2CCCC12 + hydrogen atom ([H]) | 105.7 |
| C-H | OCC1[C]2CCCC21 + hydrogen atom ([H]) | 109.1 |

### C#CCC1=CCCS1(=O)=O

| bond | radicals formed | bond dissociation enthalpy (kcal/mol) |
| --- | --- | --- |
| C-H | C#C[CH]C1=CCCS1(=O)=O + hydrogen atom ([H]) | 81.3 |
| C-H | C#CCC1=C[CH]CS1(=O)=O + hydrogen atom ([H]) | 85.8 |
| C-C | C#C[CH2] + O=S1(=O)[C]=CCC1 | 97.8 |
| C-H | C#CCC1=CC[CH]S1(=O)=O + hydrogen atom ([H]) | 99.2 |
| C-C | [C]#C + [CH2]C1=CCCS1(=O)=O | 112.3 |
| C-H | C#CCC1=[C]CCS1(=O)=O + hydrogen atom ([H]) | 113.2 |
| C-H | [C]#CCC1=CCCS1(=O)=O + hydrogen atom ([H]) | 133.7 |